Castle cut from zinc oxide, Zn20O20, heated, 1.5 ps at each temperature, calculated:

| temperature (K) | bonds left from before heating | pieces | outcome |
| --- | --- | --- | --- |
| 300 | 95% | 1 | bends but holds |
| 700 | 89% | 1 | bends but holds |
| 1100 | 82% | 1 | rearranges |
| 1600 | 80% | 1 | rearranges |
| 2200 | 80% | 1 | rearranges |

Relaxed (Å):
O -2.52 -4.64 1.34
O -2.02 -2.35 6.33
O -2.50 3.56 4.20
Zn -1.45 -4.94 2.75
Zn -1.22 -0.72 6.58
Zn -1.98 -2.93 1.24
Zn -1.09 -3.33 5.26
Zn -0.27 -0.16 2.73
Zn 1.27 2.30 0.64
Zn -1.98 2.18 5.26
Zn -1.14 3.42 3.04
Zn 0.51 1.36 6.62
O -0.27 -4.24 3.92
O -0.78 -1.80 1.90
O -0.62 1.45 3.70
O 0.48 3.62 2.10
O -1.45 1.16 6.67
Zn 0.70 -2.77 2.86
Zn 1.17 1.96 3.39
O 1.36 -1.10 3.60
O 1.15 0.74 1.56
O 3.03 2.10 3.75
Zn 2.66 -0.24 2.31
O 2.32 -3.63 2.17
O 0.72 -0.54 6.63
O 3.78 -1.77 1.87
O 3.80 1.42 2.63
O 2.63 3.49 0.24
O 3.26 4.38 6.03
Zn 3.29 -4.90 -2.00
Zn 3.44 -2.68 3.56
Zn 3.15 -3.00 0.54
Zn 1.98 -1.38 5.63
Zn 3.93 3.01 1.58
Zn 2.05 3.10 6.42
Zn 2.00 4.68 1.70
Zn 3.59 4.32 4.30
O 3.20 -3.30 -1.21
O 3.37 -2.51 5.33
O 3.72 4.71 2.52

Giraffe cut from silver, Ag62:

Root-mean-square spreads of the atoms along three axes (Å): as cut 6.8 × 4.2 × 1.9, relaxed 3.6 × 2.9 × 2.1

Energy released: 24.7 eV, error not measured